## Calculated heats of reaction (isolated molecules, 298.15 K, from a machine-learned potential, ±0.6 kcal/mol)

reaction	type	reaction enthalpy (kcal/mol)	Gibbs energy of reaction (kcal/mol)
N#Cc1ocnc1CO + methane, C = hydrogen cyanide, C#N + Cc1ocnc1CO	exchange of groups with methane	1.9	1.3
N#Cc1ocnc1CO + nitric acid, O[N+](=O)[O-] = N#Cc1oc([N+](=O)[O-])nc1CO + water, O	nitration of the aromatic ring with nitric acid	-16.0	-14.8
FC(F)(F)c1ncno1 + chlorine, ClCl = FC(F)(F)c1nc(Cl)no1 + hydrogen chloride, Cl	chlorination of the aromatic ring	-24.3	-23.7
FC(F)(F)c1ncno1 + methane, C = Cc1ncno1 + fluoroform, FC(F)F	exchange of groups with methane	-8.1	-10.2
C=C=CCO + hydrogen chloride, Cl = C=C(Cl)CCO	addition of hydrogen chloride to the C=C bond	-27.5	-16.5
C=C=CCO + hydrogen chloride, Cl = C=CC(Cl)CO	addition of hydrogen chloride to the C=C bond	-26.7	-15.6